Distorted molecules, calculated positions (Å), relaxed positions (Å), forces (eV/Å, ±0.009) and work on the way back, half of force times distance (eV). Atoms in the order of the SMILES, hydrogens last

CN(/C=C\CC#N)C[N+](=O)[O-]

20
positions, relaxed positions, forces, work
C 1.26 0.36 0.68 1.25 0.33 0.67 -0.43 -2.32 -0.58 0.04
N -0.14 0.70 0.61 -0.15 0.70 0.61 -0.95 0.06 -0.90 0.00
C -0.94 0.60 -0.58 -0.91 0.58 -0.55 1.93 -1.04 1.03 0.05
C -0.69 -0.06 -1.72 -0.64 -0.03 -1.71 1.33 0.17 0.26 0.04
C 0.53 -0.94 -2.08 0.52 -0.93 -2.05 -0.63 0.65 0.28 0.01
C 1.66 -0.22 -2.70 1.64 -0.22 -2.67 -5.35 -3.23 2.63 0.09
N 2.53 0.34 -3.12 2.53 0.37 -3.12 4.91 3.16 -2.41 0.05
C -0.85 0.76 1.82 -0.85 0.76 1.82 -0.52 0.25 -0.56 0.00
N -1.30 -0.62 2.39 -1.26 -0.63 2.36 2.38 -0.33 -3.25 0.10
O -1.89 -0.60 3.41 -1.88 -0.61 3.41 -1.33 -0.40 2.00 0.00
O -0.91 -1.60 1.72 -0.95 -1.61 1.72 -0.82 0.71 1.12 0.01
H 1.68 0.86 1.51 1.71 0.87 1.50 0.56 0.55 0.74 0.01
H 1.44 -0.76 0.82 1.40 -0.74 0.84 -0.28 1.29 0.03 0.02
H 1.78 0.62 -0.23 1.75 0.64 -0.24 0.03 0.40 -0.17 0.00
H -1.86 1.09 -0.46 -1.85 1.11 -0.48 -0.98 0.63 0.01 0.00
H -1.36 0.12 -2.52 -1.36 0.12 -2.50 -0.54 0.01 -0.45 0.00
H 0.17 -1.69 -2.76 0.19 -1.69 -2.76 0.10 -0.22 -0.20 0.00
H 0.89 -1.44 -1.20 0.89 -1.47 -1.18 0.11 -0.13 0.09 0.00
H -0.25 1.18 2.62 -0.25 1.18 2.62 0.00 0.07 0.17 0.00
H -1.80 1.32 1.71 -1.79 1.29 1.73 0.48 -0.26 0.18 0.01

Sum of the work: 0.43 eV. Energy above the relaxed shape: 0.43 eV

CC(=O)/C=C/[C@H]1C[C@@H]1O

19
positions, relaxed positions, forces, work
C -0.01 -1.82 -2.62 0.00 -1.78 -2.61 0.73 1.93 -0.53 0.04
C 0.02 -0.27 -2.43 0.01 -0.28 -2.41 -1.14 -0.50 0.12 0.01
O -0.14 0.50 -3.37 -0.10 0.47 -3.36 0.33 -0.32 -0.01 0.01
C 0.12 0.30 -1.07 0.15 0.26 -1.05 0.46 -3.49 1.70 0.09
C 0.22 -0.49 0.07 0.26 -0.48 0.06 0.13 0.17 -1.64 0.01
C 0.33 0.01 1.46 0.35 0.03 1.43 0.63 -0.48 -0.75 0.01
C 0.76 1.44 1.69 0.78 1.45 1.72 2.07 0.56 1.98 0.05
C -0.62 1.09 1.87 -0.63 1.09 1.90 -2.01 -0.41 1.44 0.03
O -1.10 1.08 3.20 -1.09 1.06 3.21 -1.32 -1.27 0.00 0.01
H 0.95 -2.17 -2.27 0.95 -2.21 -2.29 0.14 -0.49 -0.01 0.01
H -0.80 -2.27 -2.07 -0.79 -2.25 -2.02 -0.49 -0.24 0.50 0.01
H -0.15 -2.00 -3.69 -0.16 -1.99 -3.66 0.13 -0.07 0.11 0.00
H 0.16 1.33 -0.99 0.16 1.35 -1.01 -0.04 1.94 -0.04 0.02
H 0.25 -1.59 -0.03 0.25 -1.56 -0.04 -0.10 0.83 -0.06 0.01
H 0.67 -0.72 2.20 0.61 -0.69 2.20 -0.43 0.45 -0.24 0.02
H 1.35 1.63 2.63 1.36 1.60 2.62 -0.79 -0.35 -1.16 0.01
H 1.06 2.07 0.88 1.06 2.07 0.87 0.09 0.20 -0.69 0.00
H -1.35 1.41 1.15 -1.35 1.42 1.16 -0.09 -0.01 -0.38 0.00
H -1.84 0.39 3.27 -1.81 0.44 3.27 1.69 1.55 -0.34 0.06

Sum of the work: 0.41 eV. Energy above the relaxed shape: 0.42 eV